Calculated reaction enthalpies from bond strengths (gas phase, 298.15 K, bond dissociation enthalpies in kcal/mol, from a machine-learned potential, ±0.5 kcal/mol)

CCc1cscc1Cl + OO -> CC(O)c1cscc1Cl + O; broken C-H in CCc1cscc1Cl 87.8, O-O in OO 50.1; formed C-O in CC(O)c1cscc1Cl 83.4, H-O in O 118.6; ΔH 137.9 - 202.0 = -64.1 kcal/mol

CCc1cscc1N + [H][H] -> N + CCc1ccsc1; broken N-C in CCc1cscc1N 104.1, H-H in [H][H] 104.1; formed N-H in N 107.2, C-H in CCc1ccsc1 115.1; ΔH 208.2 - 222.3 = -14.1 kcal/mol

CCc1cscc1SC + F -> CCc1cscc1F + CS; broken C-S in CCc1cscc1SC 88.9, F-H in F 136.3; formed C-F in CCc1cscc1F 125.8, S-H in CS 86.1; ΔH 225.2 - 211.9 = 13.3 kcal/mol